Reaction enthalpies from bond strengths (calculated, gas phase, 298.15 K, bond dissociation enthalpies in kJ/mol, ±3 kJ/mol):

COCCC(=O)CC1CO1 + methane (C) → CCCOC + O=CCC1CO1
Broken: C-C in COCCC(=O)CC1CO1 357.4, C-H in methane (C) 438.0
Formed: C-C in CCCOC 378.0, C-H in O=CCC1CO1 374.2
ΔH = 795.4 - 752.2 = 43.2 kJ/mol

COP(=O)(CC(=O)CCc1ccccc1)OC + chlorine (ClCl) → COP(=O)(CC(=O)CCc1ccccc1Cl)OC + hydrogen chloride (Cl)
Broken: C-H in COP(=O)(CC(=O)CCc1ccccc1)OC 471.9, Cl-Cl in chlorine (ClCl) 242.0
Formed: C-Cl in COP(=O)(CC(=O)CCc1ccccc1Cl)OC 416.4, H-Cl in hydrogen chloride (Cl) 431.1
ΔH = 713.9 - 847.5 = -133.6 kJ/mol